Calculated reaction thermochemistry (gas phase, 298.15 K, from a machine-learned potential, ±3 kJ/mol)

reaction: type; ΔH (kJ/mol); ΔG (kJ/mol)
- CN1CCC(C2CC2)C1 + ClCl -> CN1CCC(C2CC2Cl)C1 + Cl: chlorination of a saturated carbon; -119; -116
- CN1CCC(C2CC2)C1 + [H][H] -> CC(C)C1CCN(C)C1: opening of the three-membered ring with hydrogen; -158; -123
- CN1CCC(C2CC2)C1 + ClCl -> CN1CC(C2CC2)CC1Cl + Cl: chlorination of a saturated carbon; -157; -154
- CN1CCC(C2CC2)C1 + [H][H] -> CCCC1CCN(C)C1: opening of the three-membered ring with hydrogen; -151; -118